# Vibrations (calculated, gas phase, harmonic)

## FC(F)[C@@H]1CN=NN1, C3H5F2N3

Harmonic vibrations (cm^-1): 81, 125, 190, 335, 401, 459, 563, 578, 627, 814, 879, 920, 979, 997, 1017, 1090, 1106, 1124, 1151, 1232, 1273, 1314, 1323, 1392, 1400, 1459, 1491, 1572, 3078, 3092, 3121, 3146, 3594
Zero-point energy: 251 kJ/mol
Entropy at 298.15 K (vibrations below 60 cm^-1 counted as 60): 347.3 J/(mol K)
Rotational constants (GHz): 4.078, 1.619, 1.302

## FC(F)N1CCN=N1, C3H5F2N3

Harmonic vibrations (cm^-1): 73, 115, 205, 236, 418, 480, 580, 604, 713, 822, 891, 915, 936, 1011, 1040, 1079, 1106, 1154, 1197, 1257, 1322, 1332, 1364, 1382, 1427, 1490, 1528, 1583, 3060, 3072, 3150, 3158, 3163
Zero-point energy: 250 kJ/mol
Entropy at 298.15 K (vibrations below 60 cm^-1 counted as 60): 348.9 J/(mol K)
Rotational constants (GHz): 4.552, 1.482, 1.381

## FC[C@@H]1CN=NN1, C3H6FN3

Harmonic vibrations (cm^-1): 104, 164, 222, 365, 461, 583, 645, 798, 846, 894, 926, 986, 1012, 1046, 1076, 1109, 1126, 1227, 1266, 1285, 1310, 1369, 1397, 1442, 1489, 1513, 1568, 3055, 3072, 3107, 3124, 3130, 3584
Zero-point energy: 271 kJ/mol
Entropy at 298.15 K (vibrations below 60 cm^-1 counted as 60): 329.8 J/(mol K)
Rotational constants (GHz): 5.836, 2.046, 1.766

## FN1CCN=N1, C2H4FN3

Harmonic vibrations (cm^-1): 174, 358, 396, 587, 604, 721, 857, 882, 924, 997, 1027, 1096, 1141, 1196, 1248, 1321, 1333, 1488, 1512, 1579, 3064, 3078, 3160, 3171
Zero-point energy: 191 kJ/mol
Entropy at 298.15 K (vibrations below 60 cm^-1 counted as 60): 300.5 J/(mol K)
Rotational constants (GHz): 7.979, 3.636, 2.684

## N#C[C@@H]1CN=NN1, C3H4N4

Harmonic vibrations (cm^-1): 110, 173, 261, 459, 514, 578, 650, 811, 843, 877, 960, 986, 1010, 1046, 1084, 1210, 1250, 1317, 1355, 1415, 1484, 1585, 2288, 3080, 3126, 3164, 3589
Zero-point energy: 211 kJ/mol
Entropy at 298.15 K (vibrations below 60 cm^-1 counted as 60): 323.1 J/(mol K)
Rotational constants (GHz): 5.904, 2.237, 2.025

## N[C@@H]1CN=NN1, C2H6N4

Harmonic vibrations (cm^-1): 162, 260, 377, 420, 575, 669, 809, 840, 864, 887, 946, 990, 1021, 1075, 1106, 1200, 1257, 1278, 1306, 1395, 1437, 1475, 1562, 1656, 3064, 3120, 3139, 3499, 3582, 3595
Zero-point energy: 261 kJ/mol
Entropy at 298.15 K (vibrations below 60 cm^-1 counted as 60): 307.1 J/(mol K)
Rotational constants (GHz): 6.702, 3.828, 3.062